Calculated positions (Å), displacements from the relaxed shape (Å), forces (eV/Å, ±0.009) and work on the way back, half of force times distance (eV), a distorted molecule. Atoms in the order of the SMILES, hydrogens last

## C=CC[C@H](F)COC(F)(F)F

19
positions, displacements, forces, work
C -1.058 1.872 -1.264 0.070 0.034 -0.026 -3.880 -5.482 1.468 0.248
C -1.743 0.745 -0.737 -0.010 -0.017 0.001 -0.560 0.353 -1.800 0.001
C -1.618 0.173 0.727 -0.110 -0.071 0.077 5.548 1.948 -4.143 0.534
C -0.749 -1.199 0.678 0.097 -0.077 0.036 -11.217 0.997 2.351 0.540
F -0.718 -1.548 1.996 0.056 0.039 0.049 0.608 -1.013 0.241 -0.003
C 0.385 -1.214 0.028 -0.152 -0.079 -0.016 9.651 2.526 -2.183 0.816
O 1.254 -0.174 0.733 -0.050 -0.070 0.053 2.653 0.904 -0.689 0.116
C 2.600 -0.009 0.249 0.031 -0.006 -0.012 -2.992 -1.755 0.136 0.042
F 3.183 1.054 0.808 0.040 0.060 -0.099 -0.714 -1.428 -0.652 0.025
F 2.558 0.104 -1.098 -0.098 -0.137 -0.045 0.505 0.475 0.819 0.076
F 3.301 -1.156 0.490 0.024 -0.040 0.003 -0.179 1.481 0.071 0.032
H -1.309 2.169 -2.229 0.014 -0.005 0.017 0.064 0.623 -1.367 0.013
H -0.502 2.381 -0.595 -0.075 -0.030 0.052 2.039 1.926 1.640 0.063
H -2.481 0.146 -1.447 -0.053 -0.062 -0.088 1.606 1.357 1.347 0.144
H -2.522 0.114 1.195 -0.063 -0.022 0.023 -2.157 -0.538 1.335 -0.089
H -0.935 1.008 1.111 -0.048 0.075 -0.109 -1.021 -1.527 0.560 0.063
H -1.387 -1.940 0.034 0.063 -0.102 -0.045 0.512 0.778 1.481 0.057
H 0.966 -2.080 0.156 -0.039 0.022 -0.062 0.337 -1.563 0.016 0.024
H 0.422 -0.904 -0.994 -0.051 0.030 0.031 -0.802 -0.065 -0.628 -0.010

Sum of the work: 2.691 eV. Energy above the relaxed shape: 2.662 eV